Reaction thermochemistry (calculated, gas phase, 298.15 K, ±1.5 to 4 kJ/mol)

reaction,ΔH (kJ/mol)
CC(F)Cl + ClCl (chlorine) -> CC(F)(Cl)Cl + Cl (hydrogen chloride),-114.4
CC(F)Cl -> C=CF + Cl (hydrogen chloride),76.1
CC(=O)c1ccc2c(Cl)c[nH]c2c1 + O[N+](=O)[O-] (nitric acid) -> CC(=O)c1cc([N+](=O)[O-])c2c(Cl)c[nH]c2c1 + O (water),-102.9
CC(=O)c1ccc2c(Cl)c[nH]c2c1 + C (methane) -> CC (ethane) + O=Cc1ccc2c(Cl)c[nH]c2c1,35.9